Conformers (calculated, isolated molecules, atoms numbered as in the SMILES, hydrogens last, ±0.1 kcal/mol)

CS[C@@H]1[C@H](NN)[C@@H](O)C[C@@H]1/N=C\O/N=C/c1csnn1

{"conformer": "1", "shape": "C1-S2-C3-C4 -151°; C3-C4-N5-N6 -180°; C4-N5-N6-H27 155°; C4-C7-O8-H30 -63°; C9-C10-N11-C12 152°", "relative_energy_kcal_per_mol": 0.00}
{"conformer": "2", "shape": "C1-S2-C3-C4 -159°; C3-C4-N5-N6 -169°; C4-N5-N6-H27 99°; C4-C7-O8-H30 -52°; C9-C10-N11-C12 86°", "relative_energy_kcal_per_mol": 0.25}
{"conformer": "3", "shape": "C1-S2-C3-C4 -76°; C3-C4-N5-N6 167°; C4-N5-N6-H27 -86°; C4-C7-O8-H30 -180°; C9-C10-N11-C12 71°", "relative_energy_kcal_per_mol": 0.80}
{"conformer": "4", "shape": "C1-S2-C3-C4 58°; C3-C4-N5-N6 71°; C4-N5-N6-H27 87°; C4-C7-O8-H30 -65°; C9-C10-N11-C12 95°", "relative_energy_kcal_per_mol": 1.92}
{"conformer": "5", "shape": "C1-S2-C3-C4 -162°; C3-C4-N5-N6 -61°; C4-N5-N6-H27 -83°; C4-C7-O8-H30 -48°; C9-C10-N11-C12 78°", "relative_energy_kcal_per_mol": 2.53}

CS[C@@H]1[C@@H](NC(=O)c2ccc(C(=O)O)c(O)c2)CC[C@@]2(S)N[C@@]12F

{"conformer": "1", "shape": "C1-S2-C3-C4 -151°; C3-C4-N5-C6 -131°; C4-N5-C6-O7 -2°; N5-C6-C8-C9 174°; C10-C11-C12-O13 -180°; hydrogen bond N5-H···N22 2.08 Å; hydrogen bond O16-H···O13 1.75 Å", "relative_energy_kcal_per_mol": 0.00}
{"conformer": "2", "shape": "C1-S2-C3-C4 59°; C3-C4-N5-C6 -163°; C4-N5-C6-O7 -8°; N5-C6-C8-C9 -158°; C10-C11-C12-O13 -179°; hydrogen bond O16-H···O13 1.75 Å", "relative_energy_kcal_per_mol": 2.34}
{"conformer": "3", "shape": "C1-S2-C3-C4 58°; C3-C4-N5-C6 -163°; C4-N5-C6-O7 -10°; N5-C6-C8-C9 20°; C10-C11-C12-O13 180°; hydrogen bond O16-H···O13 1.76 Å", "relative_energy_kcal_per_mol": 2.61}
{"conformer": "4", "shape": "C1-S2-C3-C4 -155°; C3-C4-N5-C6 64°; C4-N5-C6-O7 6°; N5-C6-C8-C9 155°; C10-C11-C12-O13 179°; hydrogen bond O16-H···O13 1.75 Å", "relative_energy_kcal_per_mol": 3.23}
{"conformer": "5", "shape": "C1-S2-C3-C4 -148°; C3-C4-N5-C6 -75°; C4-N5-C6-O7 10°; N5-C6-C8-C9 160°; C10-C11-C12-O13 180°; hydrogen bond O16-H···O13 1.75 Å", "relative_energy_kcal_per_mol": 3.31}

CS[C@@H]1[C@@H](NC(=O)c2ccc(C(=O)O)c(O)c2)CC[C@]2(S)N[C@]12F

{"conformer": "1", "shape": "C1-S2-C3-C4 -156°; C3-C4-N5-C6 -165°; C4-N5-C6-O7 -9°; N5-C6-C8-C9 23°; C10-C11-C12-O13 -179°; hydrogen bond O16-H···O13 1.76 Å", "relative_energy_kcal_per_mol": 0.00}
{"conformer": "2", "shape": "C1-S2-C3-C4 47°; C3-C4-N5-C6 -162°; C4-N5-C6-O7 -8°; N5-C6-C8-C9 -159°; C10-C11-C12-O13 1°", "relative_energy_kcal_per_mol": 2.56}
{"conformer": "3", "shape": "C1-S2-C3-C4 47°; C3-C4-N5-C6 -161°; C4-N5-C6-O7 -8°; N5-C6-C8-C9 -157°; C10-C11-C12-O13 1°", "relative_energy_kcal_per_mol": 2.61}
{"conformer": "4", "shape": "C1-S2-C3-C4 -91°; C3-C4-N5-C6 -149°; C4-N5-C6-O7 0°; N5-C6-C8-C9 -154°; C10-C11-C12-O13 -179°; hydrogen bond O16-H···O13 1.75 Å", "relative_energy_kcal_per_mol": 2.90}

CS[C@@H]1[C@@H](NN)[C@@H](F)[C@@]2(Oc3cc(S)[nH]n3)CNC[C@]12[N+](=O)[O-]

{"conformer": "1", "shape": "C1-S2-C3-C4 -98°; C3-C4-N5-N6 -56°; C4-N5-N6-H30 96°; C7-C9-O10-C11 75°; C9-O10-C11-C12 172°", "relative_energy_kcal_per_mol": 0.00}
{"conformer": "2", "shape": "C1-S2-C3-C4 -94°; C3-C4-N5-N6 -179°; C4-N5-N6-H30 78°; C7-C9-O10-C11 78°; C9-O10-C11-C12 166°", "relative_energy_kcal_per_mol": 0.23}
{"conformer": "3", "shape": "C1-S2-C3-C4 -158°; C3-C4-N5-N6 -62°; C4-N5-N6-H30 -88°; C7-C9-O10-C11 81°; C9-O10-C11-C12 159°", "relative_energy_kcal_per_mol": 0.84}
{"conformer": "4", "shape": "C1-S2-C3-C4 -90°; C3-C4-N5-N6 -180°; C4-N5-N6-H30 152°; C7-C9-O10-C11 82°; C9-O10-C11-C12 -95°; hydrogen bond N5-H···O22 2.27 Å", "relative_energy_kcal_per_mol": 0.99}
{"conformer": "5", "shape": "C1-S2-C3-C4 55°; C3-C4-N5-N6 -178°; C4-N5-N6-H30 -39°; C7-C9-O10-C11 82°; C9-O10-C11-C12 157°", "relative_energy_kcal_per_mol": 2.93}